Conformers (calculated, gas phase, atoms numbered as in the SMILES, hydrogens last, ±0.4 kJ/mol)

**CCO[C@H]([P@](C)[C@@]1(C)CC[C@H](OC)[C@@H]2SCCC[C@H]21)S(C)(=O)=O**

conformer,shape,energy above the lowest (kJ/mol)
1,C1-C2-O3-C4 -179°; C2-O3-C4-P5 -153°; O3-C4-P5-C6 157°; C4-P5-C7-C8 149°; C10-C11-O12-C13 79°; P5 on C7 axial; C8 on C7 equatorial; O12 on C11 axial; S15 on C14 equatorial; C18 on C19 equatorial; C11 on C14 equatorial; C7 on C19 equatorial,0.0
2,C1-C2-O3-C4 171°; C2-O3-C4-P5 -152°; O3-C4-P5-C6 153°; C4-P5-C7-C8 41°; C10-C11-O12-C13 79°,1.9
3,C1-C2-O3-C4 174°; C2-O3-C4-P5 -148°; O3-C4-P5-C6 -170°; C4-P5-C7-C8 -59°; C10-C11-O12-C13 84°; P5 on C7 axial; C8 on C7 equatorial; O12 on C11 axial; S15 on C14 equatorial; C18 on C19 equatorial; C11 on C14 equatorial; C7 on C19 equatorial,4.0
4,C1-C2-O3-C4 176°; C2-O3-C4-P5 -79°; O3-C4-P5-C6 -100°; C4-P5-C7-C8 170°; C10-C11-O12-C13 89°; P5 on C7 axial; C8 on C7 equatorial; O12 on C11 axial; S15 on C14 equatorial; C18 on C19 equatorial; C11 on C14 equatorial; C7 on C19 equatorial,11.7
5,C1-C2-O3-C4 74°; C2-O3-C4-P5 -123°; O3-C4-P5-C6 -75°; C4-P5-C7-C8 76°; C10-C11-O12-C13 86°; P5 on C7 axial; C8 on C7 equatorial; O12 on C11 axial; S15 on C14 equatorial; C18 on C19 equatorial; C11 on C14 equatorial; C7 on C19 equatorial,14.3

**CCO[C@H]([P@@](C)[C@]1(C)CC[C@@H](OC)[C@H]2SCCC[C@@H]21)S(C)(=O)=O**

conformer,shape,energy above the lowest (kJ/mol)
1,C1-C2-O3-C4 175°; C2-O3-C4-P5 -151°; O3-C4-P5-C6 -30°; C4-P5-C7-C8 -35°; C10-C11-O12-C13 -87°,0.0
2,C1-C2-O3-C4 77°; C2-O3-C4-P5 -147°; O3-C4-P5-C6 49°; C4-P5-C7-C8 97°; C10-C11-O12-C13 -79°; P5 on C7 axial; C8 on C7 equatorial; O12 on C11 axial; S15 on C14 equatorial; C18 on C19 equatorial; C11 on C14 equatorial; C7 on C19 equatorial,10.2
3,C1-C2-O3-C4 -80°; C2-O3-C4-P5 -75°; O3-C4-P5-C6 161°; C4-P5-C7-C8 -43°; C10-C11-O12-C13 -84°; P5 on C7 axial; C8 on C7 equatorial; O12 on C11 axial; S15 on C14 equatorial; C18 on C19 equatorial; C11 on C14 equatorial; C7 on C19 equatorial,11.0
4,C1-C2-O3-C4 171°; C2-O3-C4-P5 -141°; O3-C4-P5-C6 -26°; C4-P5-C7-C8 -35°; C10-C11-O12-C13 -87°,11.2
5,C1-C2-O3-C4 -73°; C2-O3-C4-P5 -124°; O3-C4-P5-C6 0°; C4-P5-C7-C8 -40°; C10-C11-O12-C13 -91°,14.4

**C=Cc1cocc1C=O**

conformer,shape,energy above the lowest (kJ/mol)
1,C1-C2-C3-C4 180°; C6-C7-C8-O9 -180°,0.0
2,C1-C2-C3-C4 0°; C6-C7-C8-O9 -180°,1.1

**C=CO[C@H](/C=C/C(N)=O)B(O)O**

conformer,shape,energy above the lowest (kJ/mol)
1,C1-C2-O3-C4 6°; C2-O3-C4-C5 -80°; O3-C4-C5-C6 -6°; C5-C6-C7-N8 178°; C6-C7-N8-H19 -175°,0.0
2,C1-C2-O3-C4 -1°; C2-O3-C4-C5 -168°; O3-C4-C5-C6 150°; C5-C6-C7-N8 180°; C6-C7-N8-H19 177°,9.7
3,C1-C2-O3-C4 1°; C2-O3-C4-C5 -72°; O3-C4-C5-C6 152°; C5-C6-C7-N8 20°; C6-C7-N8-H19 172°,10.4

**O=C([SiH3])/C=C\[C@H](O)CC(=O)O**

conformer,shape,energy above the lowest (kJ/mol)
1,O1-C2-C4-C5 -17°; C4-C5-C6-O7 -157°; C5-C6-O7-H18 177°; C5-C6-C8-C9 179°; C6-C8-C9-O10 -10°; hydrogen bond O7-H···O10 2.07 Å,0.0
2,O1-C2-C4-C5 -18°; C4-C5-C6-O7 -156°; C5-C6-O7-H18 176°; C5-C6-C8-C9 179°; C6-C8-C9-O10 -8°; hydrogen bond O7-H···O10 2.09 Å,0.2
3,O1-C2-C4-C5 -17°; C4-C5-C6-O7 -152°; C5-C6-O7-H18 -67°; C5-C6-C8-C9 64°; C6-C8-C9-O10 9°; hydrogen bond O7-H···O10 2.09 Å,2.8
4,O1-C2-C4-C5 24°; C4-C5-C6-O7 -71°; C5-C6-O7-H18 70°; C5-C6-C8-C9 -63°; C6-C8-C9-O10 -2°; hydrogen bond O7-H···O1 1.96 Å,6.3
5,O1-C2-C4-C5 -3°; C4-C5-C6-O7 48°; C5-C6-O7-H18 -62°; C5-C6-C8-C9 -62°; C6-C8-C9-O10 -4°; hydrogen bond O7-H···O1 1.82 Å,8.5